## Bond dissociation enthalpies, computed (gas phase, 298.15 K, some bonds left out, ±2 kJ/mol)

### CCCC(=O)NO

| bond | radicals formed | bond dissociation enthalpy (kJ/mol) |
| --- | --- | --- |
| N-O | CCCC([NH])=O + [OH] | 295 |
| O-H | CCCC(=O)N[O] + [H] | 326 |
| C-N | CCC[C]=O + [NH]O | 327 |
| N-H | CCCC(=O)[N]O + [H] | 356 |
| C-C | [CH2]C + [CH2]C(=O)NO | 357 |
| C-C | [CH3] + [CH2]CC(=O)NO | 377 |
| C-H | CC[CH]C(=O)NO + [H] | 393 |
| C-H | C[CH]CC(=O)NO + [H] | 416 |
| C-H | [CH2]CCC(=O)NO + [H] | 426 |

### COC1SCCCC1CNc1cc(O)c(Cl)c(F)c1

| bond | radicals formed | bond dissociation enthalpy (kJ/mol) |
| --- | --- | --- |
| C-N | [CH2]C1CCCSC1OC + [NH]c1cc(O)c(Cl)c(F)c1 | 319 |
| C-C | COC1[CH]CCCS1 + [CH2]Nc1cc(O)c(Cl)c(F)c1 | 341 |
| C-O | [CH3] + [O]C1SCCCC1CNc1cc(O)c(Cl)c(F)c1 | 342 |
| C-O | C[O] + Oc1cc(NCC2[CH]SCCC2)cc(F)c1Cl | 345 |
| N-H | COC1SCCCC1C[N]c1cc(O)c(Cl)c(F)c1 + [H] | 371 |
| O-H | COC1SCCCC1CNc1cc([O])c(Cl)c(F)c1 + [H] | 374 |
| C-H | COC1SCCCC1[CH]Nc1cc(O)c(Cl)c(F)c1 + [H] | 384 |
| C-H | CO[C]1SCCCC1CNc1cc(O)c(Cl)c(F)c1 + [H] | 392 |
| C-H | COC1S[CH]CCC1CNc1cc(O)c(Cl)c(F)c1 + [H] | 394 |
| C-H | [CH2]OC1SCCCC1CNc1cc(O)c(Cl)c(F)c1 + [H] | 409 |
| C-H | COC1SCCC[C]1CNc1cc(O)c(Cl)c(F)c1 + [H] | 411 |
| C-H | COC1SC[CH]CC1CNc1cc(O)c(Cl)c(F)c1 + [H] | 411 |
| C-H | COC1SCC[CH]C1CNc1cc(O)c(Cl)c(F)c1 + [H] | 417 |
| C-Cl | COC1SCCCC1CNc1cc(O)[c]c(F)c1 + [Cl] | 418 |
| C-N | COC1SCCCC1C[NH] + Oc1c[c]cc(F)c1Cl | 426 |
| C-O | COC1SCCCC1CNc1c[c]c(Cl)c(F)c1 + [OH] | 478 |
| C-H | COC1SCCCC1CNc1[c]c(F)c(Cl)c(O)c1 + [H] | 484 |
| C-H | COC1SCCCC1CNc1[c]c(O)c(Cl)c(F)c1 + [H] | 485 |
| C-F | COC1SCCCC1CNc1c[c]c(Cl)c(O)c1 + [F] | 525 |